Computed effects of one substituent (gas phase, 298.15 K, from a machine-learned potential, ±0.5 kcal/mol)

**Bond dissociation enthalpy**

{"substituent": "2-furyl", "molecule": "C=C=CCc1ccco1", "product": "C=C=C[CH]c1ccco1 + [H]", "bond_dissociation_enthalpy_kcal_per_mol": 77.4}
{"substituent": "4-nitrophenyl", "molecule": "C=C=CCc1ccc([N+](=O)[O-])cc1", "product": "C=C=C[CH]c1ccc([N+](=O)[O-])cc1 + [H]", "bond_dissociation_enthalpy_kcal_per_mol": 78.7}
{"substituent": "propynyl", "molecule": "C=C=CCC#CC", "product": "C=C=C[CH]C#CC + [H]", "bond_dissociation_enthalpy_kcal_per_mol": 78.8}
{"substituent": "4-(trifluoromethyl)phenyl", "molecule": "C=C=CCc1ccc(C(F)(F)F)cc1", "product": "C=C=C[CH]c1ccc(C(F)(F)F)cc1 + [H]", "bond_dissociation_enthalpy_kcal_per_mol": 79.3}
{"substituent": "4-fluorophenyl", "molecule": "C=C=CCc1ccc(F)cc1", "product": "C=C=C[CH]c1ccc(F)cc1 + [H]", "bond_dissociation_enthalpy_kcal_per_mol": 79.5}
{"substituent": "4-methoxyphenyl", "molecule": "C=C=CCc1ccc(OC)cc1", "product": "C=C=C[CH]c1ccc(OC)cc1 + [H]", "bond_dissociation_enthalpy_kcal_per_mol": 80.0}
{"substituent": "formyl", "molecule": "C=C=CCC=O", "product": "C=C=C[CH]C=O + [H]", "bond_dissociation_enthalpy_kcal_per_mol": 80.2}
{"substituent": "carbamoyl", "molecule": "C=C=CCC(N)=O", "product": "C=C=C[CH]C(N)=O + [H]", "bond_dissociation_enthalpy_kcal_per_mol": 82.4}
{"substituent": "methylthio", "molecule": "C=C=CCSC", "product": "C=C=C[CH]SC + [H]", "bond_dissociation_enthalpy_kcal_per_mol": 84.4}
{"substituent": "cyclopropyl", "molecule": "C=C=CCC1CC1", "product": "C=C=C[CH]C1CC1 + [H]", "bond_dissociation_enthalpy_kcal_per_mol": 84.9}
{"substituent": "dimethylphosphino", "molecule": "C=C=CCP(C)C", "product": "C=C=C[CH]P(C)C + [H]", "bond_dissociation_enthalpy_kcal_per_mol": 86.2}
{"substituent": "2-hydroxyethyl", "molecule": "C=C=CCCCO", "product": "C=C=C[CH]CCO + [H]", "bond_dissociation_enthalpy_kcal_per_mol": 86.5}
{"substituent": "chloro", "molecule": "C=C=CCCl", "product": "C=C=C[CH]Cl + [H]", "bond_dissociation_enthalpy_kcal_per_mol": 86.7}
{"substituent": "ethyl", "molecule": "C=C=CCCC", "product": "C=C=C[CH]CC + [H]", "bond_dissociation_enthalpy_kcal_per_mol": 86.7}
{"substituent": "2-oxopropyl", "molecule": "C=C=CCCC(C)=O", "product": "C=C=C[CH]CC(C)=O + [H]", "bond_dissociation_enthalpy_kcal_per_mol": 86.9}
{"substituent": "carboxymethyl", "molecule": "C=C=CCCC(=O)O", "product": "C=C=C[CH]CC(=O)O + [H]", "bond_dissociation_enthalpy_kcal_per_mol": 87.0}
{"substituent": "benzyl", "molecule": "C=C=CCCc1ccccc1", "product": "C=C=C[CH]Cc1ccccc1 + [H]", "bond_dissociation_enthalpy_kcal_per_mol": 87.2}
{"substituent": "methylsulfinyl", "molecule": "C=C=CCS(C)=O", "product": "C=C=C[CH]S(C)=O + [H]", "bond_dissociation_enthalpy_kcal_per_mol": 87.4}
{"substituent": "tert-butyl", "molecule": "C=C=CCC(C)(C)C", "product": "C=C=C[CH]C(C)(C)C + [H]", "bond_dissociation_enthalpy_kcal_per_mol": 87.8}
{"substituent": "methylsulfonyl", "molecule": "C=C=CCS(C)(=O)=O", "product": "C=C=C[CH]S(C)(=O)=O + [H]", "bond_dissociation_enthalpy_kcal_per_mol": 89.2}

**Deprotonation enthalpy**

{"substituent": "nitro", "molecule": "CCNc1cccc([N+](=O)[O-])c1", "product": "CC[N-]c1cccc([N+](=O)[O-])c1", "deprotonation_enthalpy_kcal_per_mol": 351.3}
{"substituent": "methylsulfonyl", "molecule": "CCNc1cccc(S(C)(=O)=O)c1", "product": "CC[N-]c1cccc(S(C)(=O)=O)c1", "deprotonation_enthalpy_kcal_per_mol": 351.7}
{"substituent": "cyano", "molecule": "CCNc1cccc(C#N)c1", "product": "CC[N-]c1cccc(C#N)c1", "deprotonation_enthalpy_kcal_per_mol": 351.8}
{"substituent": "formyl", "molecule": "CCNc1cccc(C=O)c1", "product": "CC[N-]c1cccc(C=O)c1", "deprotonation_enthalpy_kcal_per_mol": 355.3}
{"substituent": "bromo", "molecule": "CCNc1cccc(Br)c1", "product": "CC[N-]c1cccc(Br)c1", "deprotonation_enthalpy_kcal_per_mol": 356.4}
{"substituent": "carboxy", "molecule": "CCNc1cccc(C(=O)O)c1", "product": "CC[N-]c1cccc(C(=O)O)c1", "deprotonation_enthalpy_kcal_per_mol": 357.3}
{"substituent": "carbamoyl", "molecule": "CCNc1cccc(C(N)=O)c1", "product": "CC[N-]c1cccc(C(N)=O)c1", "deprotonation_enthalpy_kcal_per_mol": 357.6}
{"substituent": "acetamido", "molecule": "CCNc1cccc(NC(C)=O)c1", "product": "CC[N-]c1cccc(NC(C)=O)c1", "deprotonation_enthalpy_kcal_per_mol": 357.6}
{"substituent": "fluoro", "molecule": "CCNc1cccc(F)c1", "product": "CC[N-]c1cccc(F)c1", "deprotonation_enthalpy_kcal_per_mol": 359.0}
{"substituent": "hydroxymethyl", "molecule": "CCNc1cccc(CO)c1", "product": "CC[N-]c1cccc(CO)c1", "deprotonation_enthalpy_kcal_per_mol": 359.8}
{"substituent": "phenyl", "molecule": "CCNc1cccc(-c2ccccc2)c1", "product": "CC[N-]c1cccc(-c2ccccc2)c1", "deprotonation_enthalpy_kcal_per_mol": 360.6}
{"substituent": "vinyl", "molecule": "C=Cc1cccc(NCC)c1", "product": "C=Cc1cccc([N-]CC)c1", "deprotonation_enthalpy_kcal_per_mol": 361.3}
{"substituent": "benzyl", "molecule": "CCNc1cccc(Cc2ccccc2)c1", "product": "CC[N-]c1cccc(Cc2ccccc2)c1", "deprotonation_enthalpy_kcal_per_mol": 361.4}
{"substituent": "hydroxy", "molecule": "CCNc1cccc(O)c1", "product": "CC[N-]c1cccc(O)c1", "deprotonation_enthalpy_kcal_per_mol": 362.0}
{"substituent": "tert-butyl", "molecule": "CCNc1cccc(C(C)(C)C)c1", "product": "CC[N-]c1cccc(C(C)(C)C)c1", "deprotonation_enthalpy_kcal_per_mol": 363.4}
{"substituent": "cyclopropyl", "molecule": "CCNc1cccc(C2CC2)c1", "product": "CC[N-]c1cccc(C2CC2)c1", "deprotonation_enthalpy_kcal_per_mol": 363.5}
{"substituent": "isopropyl", "molecule": "CCNc1cccc(C(C)C)c1", "product": "CC[N-]c1cccc(C(C)C)c1", "deprotonation_enthalpy_kcal_per_mol": 363.6}
{"substituent": "ethyl", "molecule": "CCNc1cccc(CC)c1", "product": "CC[N-]c1cccc(CC)c1", "deprotonation_enthalpy_kcal_per_mol": 364.0}
{"substituent": "H", "molecule": "CCNc1ccccc1", "product": "CC[N-]c1ccccc1", "deprotonation_enthalpy_kcal_per_mol": 364.2}
{"substituent": "dimethylamino", "molecule": "CCNc1cccc(N(C)C)c1", "product": "CC[N-]c1cccc(N(C)C)c1", "deprotonation_enthalpy_kcal_per_mol": 364.4}